Relaxed molecules: calculated positions (Å); atoms in the order of the SMILES, hydrogens last

atom  x (Å)   y (Å)   z (Å)
C1    1.314   -2.534  -0.929
O2    0.495   -1.469  -0.504
C3    1.206   -0.258  -0.478
C4    0.323   0.868   -0.061
C5    -0.961  0.724   0.255
C6    -1.900  1.801   0.699
O7    -2.487  1.502   1.920
Cl8   -1.099  3.423   0.763
H9    2.150   -2.690  -0.241
H10   0.697   -3.427  -0.951
H11   1.714   -2.347  -1.930
H12   1.623   -0.042  -1.471
H13   2.057   -0.329  0.213
H14   0.786   1.846   -0.028
H15   -1.418  -0.257  0.215
H16   -2.715  1.934   -0.005
H17   -1.787  1.257   2.532

Bonds of each atom but hydrogen, with their lengths:
C1: O2 1.409, H9 1.094, H10 1.086, H11 1.094
O2: C1 1.409, C3 1.405
C3: O2 1.405, C4 1.490, H12 1.098, H13 1.099
C4: C3 1.490, C5 1.330, H14 1.083
C5: C4 1.330, C6 1.496, H15 1.083
C6: C5 1.496, O7 1.387, Cl8 1.810, H16 1.085
O7: C6 1.387, H17 0.962
Cl8: C6 1.810

Double bond: C4=C5

SMILES: COC/C=C/[C@@H](O)Cl

atom  x (Å)   y (Å)   z (Å)
O1    1.216   0.514   -0.426
C2    0.259   -0.038  0.014
O3    0.250   -1.130  0.824
C4    1.469   -1.665  1.187
F5    2.196   -0.793  1.859
F6    1.205   -2.695  1.961
F7    2.148   -2.077  0.135
C8    -1.185  0.397   -0.261
O9    -2.136  -0.171  0.183
C10   -1.325  1.640   -1.168
F11   -0.719  2.684   -0.612
F12   -2.600  1.931   -1.339
F13   -0.777  1.404   -2.356

Bonds of each atom but hydrogen, with their lengths:
O1: C2 1.189
C2: O1 1.189, O3 1.360, C8 1.533
O3: C2 1.360, C4 1.380
C4: O3 1.380, F5 1.319, F6 1.315, F7 1.318
F5: C4 1.319
F6: C4 1.315
F7: C4 1.318
C8: C2 1.533, O9 1.193, C10 1.545
O9: C8 1.193
C10: C8 1.545, F11 1.329, F12 1.319, F13 1.329
F11: C10 1.329
F12: C10 1.319
F13: C10 1.329

Double bonds: O1=C2, C8=O9

SMILES: O=C(OC(F)(F)F)C(=O)C(F)(F)F

atom  x (Å)   y (Å)   z (Å)
O1    -2.365  -0.922  -0.445
C2    -1.193  -1.209  -0.510
C3    -0.409  -1.254  -1.800
C4    0.479   -0.033  -1.869
C5    1.814   -0.092  -1.471
C6    2.610   1.048   -1.511
C7    2.077   2.258   -1.942
C8    0.743   2.325   -2.332
C9    -0.051  1.186   -2.291
C10   -0.391  -1.561  0.754
O11   0.593   -2.268  0.650
C12   -0.864  -1.036  2.026
C13   -1.900  -0.216  2.381
C14   -1.804  -0.043  3.788
C15   -0.722  -0.770  4.178
O16   -0.137  -1.376  3.126
H17   -1.125  -1.262  -2.617
H18   0.194   -2.158  -1.820
H19   2.224   -1.032  -1.125
H20   3.645   0.990   -1.205
H21   2.697   3.142   -1.975
H22   0.323   3.263   -2.667
H23   -1.090  1.239   -2.591
H24   -2.634  0.188   1.709
H25   -2.450  0.534   4.425
H26   -0.263  -0.943  5.134

Bonds of each atom but hydrogen, with their lengths:
O1: C2 1.208
C2: O1 1.208, C3 1.510, C10 1.538
C3: C2 1.510, C4 1.511, H17 1.086, H18 1.087
C4: C3 1.511, C5 1.394, C9 1.395
C5: C4 1.394, C6 1.391, H19 1.082
C6: C5 1.391, C7 1.391, H20 1.081
C7: C6 1.391, C8 1.391, H21 1.080
C8: C7 1.391, C9 1.389, H22 1.081
C9: C4 1.395, C8 1.389, H23 1.083
C10: C2 1.538, O11 1.216, C12 1.455
O11: C10 1.216
C12: C10 1.455, C13 1.368, O16 1.362
C13: C12 1.368, C14 1.421, H24 1.074
C14: C13 1.421, C15 1.361, H25 1.075
C15: C14 1.361, O16 1.348, H26 1.074
O16: C12 1.362, C15 1.348

Double bonds: O1=C2, C10=O11
Aromatic bonds: C4:C5, C4:C9, C5:C6, C6:C7, C7:C8, C8:C9, C12:C13, C12:O16, C13:C14, C14:C15, C15:O16

SMILES: O=C(Cc1ccccc1)C(=O)c1ccco1

atom  x (Å)   y (Å)   z (Å)
C1    -0.450  1.309   2.261
C2    -1.172  0.606   1.105
C3    -1.969  -0.582  1.655
C4    -2.153  1.598   0.485
C5    -0.149  0.099   0.096
C6    0.857   -0.780  0.510
C7    1.806   -1.272  -0.375
C8    1.769   -0.905  -1.718
C9    2.810   -1.388  -2.683
F10   3.312   -2.620  -2.295
C11   0.769   -0.042  -2.147
C12   -0.172  0.459   -1.251
H13   0.241   0.639   2.771
H14   0.117   2.166   1.896
H15   -1.177  1.664   2.992
H16   -2.697  -0.237  2.390
H17   -2.505  -1.090  0.853
H18   -1.318  -1.309  2.140
H19   -2.731  1.144   -0.320
H20   -2.855  1.935   1.248
H21   -1.639  2.475   0.091
H22   0.906   -1.093  1.545
H23   2.570   -1.953  -0.029
H24   3.655   -0.700  -2.727
H25   2.392   -1.496  -3.683
H26   0.715   0.243   -3.190
H27   -0.933  1.129   -1.623

Bonds of each atom but hydrogen, with their lengths:
C1: C2 1.534, H13 1.089, H14 1.090, H15 1.090
C2: C1 1.534, C3 1.533, C4 1.527, C5 1.524
C3: C2 1.533, H16 1.091, H17 1.090, H18 1.090
C4: C2 1.527, H19 1.090, H20 1.090, H21 1.090
C5: C2 1.524, C6 1.399, C12 1.394
C6: C5 1.399, C7 1.388, H22 1.082
C7: C6 1.388, C8 1.393, H23 1.080
C8: C7 1.393, C9 1.499, C11 1.389
C9: C8 1.499, F10 1.386, H24 1.091, H25 1.089
F10: C9 1.386
C11: C8 1.389, C12 1.393, H26 1.083
C12: C5 1.394, C11 1.393, H27 1.080

Aromatic bonds: C5:C6, C5:C12, C6:C7, C7:C8, C8:C11, C11:C12

SMILES: CC(C)(C)c1ccc(CF)cc1

atom  x (Å)   y (Å)   z (Å)
O1    -2.007  -2.419  -1.395
C2    -0.995  -1.788  -1.487
O3    -0.770  -0.903  -2.486
C4    0.521   -0.287  -2.318
C5    0.889   -0.467  -0.844
C6    0.383   0.640   0.050
C7    -0.820  1.303   -0.202
C8    -1.275  2.291   0.666
C9    -0.536  2.630   1.792
C10   0.663   1.975   2.050
C11   1.116   0.986   1.184
C12   0.212   -1.822  -0.569
C13   -0.166  -2.146  0.853
F14   0.997   -2.297  1.598
H15   1.231   -0.794  -2.972
H16   0.427   0.753   -2.616
H17   1.968   -0.547  -0.728
H18   -1.411  1.049   -1.072
H19   -2.209  2.795   0.458
H20   -0.890  3.399   2.463
H21   1.246   2.232   2.923
H22   2.042   0.468   1.395
H23   0.859   -2.622  -0.941
H24   -0.725  -3.078  0.893
H25   -0.752  -1.348  1.306

Bonds of each atom but hydrogen, with their lengths:
O1: C2 1.196
C2: O1 1.196, O3 1.353, C12 1.517
O3: C2 1.353, C4 1.440
C4: O3 1.440, C5 1.530, H15 1.090, H16 1.086
C5: C4 1.530, C6 1.510, C12 1.539, H17 1.088
C6: C5 1.510, C7 1.397, C11 1.394
C7: C6 1.397, C8 1.392, H18 1.082
C8: C7 1.392, C9 1.389, H19 1.081
C9: C8 1.389, C10 1.390, H20 1.080
C10: C9 1.390, C11 1.390, H21 1.081
C11: C6 1.394, C10 1.390, H22 1.082
C12: C2 1.517, C5 1.539, C13 1.507, H23 1.094
C13: C12 1.507, F14 1.389, H24 1.088, H25 1.089
F14: C13 1.389

Double bond: O1=C2
Aromatic bonds: C6:C7, C6:C11, C7:C8, C8:C9, C9:C10, C10:C11

SMILES: O=C1OC[C@@H](c2ccccc2)[C@H]1CF

atom  x (Å)   y (Å)   z (Å)
C1    -1.110  -3.070  -2.673
C2    -0.940  -1.787  -1.997
C3    -0.771  -0.736  -1.430
C4    -0.624  0.547   -0.735
C5    -1.877  1.391   -0.978
C6    -1.699  2.850   -0.665
O7    -0.649  3.363   -0.357
C8    -0.385  0.368   0.775
C9    1.053   0.069   1.226
C10   1.961   1.263   0.934
C11   1.015   -0.159  2.737
C12   1.619   -1.178  0.551
H13   -2.145  -3.213  -2.981
H14   -0.839  -3.892  -2.012
H15   -0.482  -3.127  -3.560
H16   0.220   1.088   -1.167
H17   -2.721  1.012   -0.394
H18   -2.193  1.330   -2.024
H19   -2.613  3.463   -0.752
H20   -1.045  -0.428  1.129
H21   -0.693  1.288   1.277
H22   2.056   1.451   -0.136
H23   2.961   1.076   1.326
H24   1.574   2.172   1.396
H25   2.019   -0.347  3.122
H26   0.613   0.714   3.253
H27   0.392   -1.019  2.985
H28   1.716   -1.044  -0.525
H29   2.609   -1.399  0.955
H30   0.978   -2.044  0.722

Bonds of each atom but hydrogen, with their lengths:
C1: C2 1.460, H13 1.089, H14 1.089, H15 1.088
C2: C1 1.460, C3 1.206
C3: C2 1.206, C4 1.467
C4: C3 1.467, C5 1.530, C8 1.539, H16 1.092
C5: C4 1.530, C6 1.503, H17 1.094, H18 1.094
C6: C5 1.503, O7 1.209, H19 1.104
O7: C6 1.209
C8: C4 1.539, C9 1.536, H20 1.093, H21 1.092
C9: C8 1.536, C10 1.528, C11 1.529, C12 1.527
C10: C9 1.528, H22 1.091, H23 1.090, H24 1.091
C11: C9 1.529, H25 1.092, H26 1.091, H27 1.091
C12: C9 1.527, H28 1.089, H29 1.092, H30 1.091

Double bond: C6=O7
Triple bond: C2#C3

SMILES: CC#C[C@@H](CC=O)CC(C)(C)C